Bond lengths and angles (calculated, isolated molecules, atoms numbered as in the SMILES, hydrogens last)

**COCCc1ccccc1**

{"bond": "C1-O2", "length_angstrom": 1.408}
{"bond": "O2-C3", "length_angstrom": 1.409}
{"bond": "C3-C4", "length_angstrom": 1.517}
{"bond": "C4-C5", "length_angstrom": 1.503}
{"bond": "C5:C6", "length_angstrom": 1.395}
{"bond": "C6:C7", "length_angstrom": 1.391}
{"bond": "C7:C8", "length_angstrom": 1.390}
{"bond": "C8:C9", "length_angstrom": 1.390}
{"bond": "C9:C10", "length_angstrom": 1.390}
{"bond": "C10:C5", "length_angstrom": 1.395}

{"angle": "C1-O2-C3", "value_degrees": 111.6}
{"angle": "O2-C3-C4", "value_degrees": 108.4}
{"angle": "C3-C4-C5", "value_degrees": 111.1}
{"angle": "C4-C5-C6", "value_degrees": 120.7}
{"angle": "C4-C5-C10", "value_degrees": 120.7}
{"angle": "C6-C5-C10", "value_degrees": 118.6}
{"angle": "C5-C6-C7", "value_degrees": 120.8}
{"angle": "C6-C7-C8", "value_degrees": 120.1}
{"angle": "C7-C8-C9", "value_degrees": 119.6}
{"angle": "C8-C9-C10", "value_degrees": 120.1}
{"angle": "C9-C10-C5", "value_degrees": 120.8}

**COc1ccc([C@@H](F)c2ccccc2)cc1**

{"bond": "C1-O2", "length_angstrom": 1.415}
{"bond": "O2-C3", "length_angstrom": 1.358}
{"bond": "C3:C4", "length_angstrom": 1.393}
{"bond": "C4:C5", "length_angstrom": 1.392}
{"bond": "C5:C6", "length_angstrom": 1.389}
{"bond": "C6-C7", "length_angstrom": 1.503}
{"bond": "C7-F8", "length_angstrom": 1.398}
{"bond": "C7-C9", "length_angstrom": 1.506}
{"bond": "C9:C10", "length_angstrom": 1.390}
{"bond": "C10:C11", "length_angstrom": 1.393}
{"bond": "C11:C12", "length_angstrom": 1.389}
{"bond": "C12:C13", "length_angstrom": 1.393}
{"bond": "C13:C14", "length_angstrom": 1.388}
{"bond": "C6:C15", "length_angstrom": 1.396}
{"bond": "C15:C16", "length_angstrom": 1.383}
{"bond": "C16:C3", "length_angstrom": 1.396}
{"bond": "C14:C9", "length_angstrom": 1.395}

{"angle": "C1-O2-C3", "value_degrees": 116.9}
{"angle": "O2-C3-C4", "value_degrees": 124.4}
{"angle": "O2-C3-C16", "value_degrees": 115.7}
{"angle": "C4-C3-C16", "value_degrees": 119.9}
{"angle": "C3-C4-C5", "value_degrees": 119.4}
{"angle": "C4-C5-C6", "value_degrees": 121.2}
{"angle": "C5-C6-C7", "value_degrees": 121.4}
{"angle": "C5-C6-C15", "value_degrees": 118.6}
{"angle": "C7-C6-C15", "value_degrees": 119.9}
{"angle": "C6-C7-F8", "value_degrees": 108.6}
{"angle": "C6-C7-C9", "value_degrees": 113.9}
{"angle": "F8-C7-C9", "value_degrees": 109.2}
{"angle": "C7-C9-C10", "value_degrees": 121.5}
{"angle": "C7-C9-C14", "value_degrees": 119.0}

**COc1ccc([C@@H](c2ccccc2)[S@@](C)=O)cc1**

{"bond": "C1-O2", "length_angstrom": 1.415}
{"bond": "O2-C3", "length_angstrom": 1.357}
{"bond": "C3:C4", "length_angstrom": 1.396}
{"bond": "C4:C5", "length_angstrom": 1.383}
{"bond": "C5:C6", "length_angstrom": 1.398}
{"bond": "C6-C7", "length_angstrom": 1.501}
{"bond": "C7-C8", "length_angstrom": 1.510}
{"bond": "C8:C9", "length_angstrom": 1.394}
{"bond": "C9:C10", "length_angstrom": 1.391}
{"bond": "C10:C11", "length_angstrom": 1.389}
{"bond": "C11:C12", "length_angstrom": 1.391}
{"bond": "C12:C13", "length_angstrom": 1.389}
{"bond": "C7-S14", "length_angstrom": 1.854}
{"bond": "S14-C15", "length_angstrom": 1.798}
{"bond": "S14=O16", "length_angstrom": 1.482}
{"bond": "C6:C17", "length_angstrom": 1.392}
{"bond": "C17:C18", "length_angstrom": 1.395}
{"bond": "C18:C3", "length_angstrom": 1.391}
{"bond": "C13:C8", "length_angstrom": 1.398}

{"angle": "C1-O2-C3", "value_degrees": 116.9}
{"angle": "O2-C3-C4", "value_degrees": 115.8}
{"angle": "O2-C3-C18", "value_degrees": 124.5}
{"angle": "C4-C3-C18", "value_degrees": 119.6}
{"angle": "C3-C4-C5", "value_degrees": 120.0}
{"angle": "C4-C5-C6", "value_degrees": 121.3}
{"angle": "C5-C6-C7", "value_degrees": 120.0}
{"angle": "C5-C6-C17", "value_degrees": 118.0}
{"angle": "C7-C6-C17", "value_degrees": 121.9}
{"angle": "C6-C7-C8", "value_degrees": 116.9}
{"angle": "C6-C7-S14", "value_degrees": 109.0}
{"angle": "C8-C7-S14", "value_degrees": 108.3}
{"angle": "C7-C8-C9", "value_degrees": 122.6}
{"angle": "C7-C8-C13", "value_degrees": 118.5}

**CP(C)[C@@H](Br)c1ccccc1**

{"bond": "C1-P2", "length_angstrom": 1.835}
{"bond": "P2-C3", "length_angstrom": 1.839}
{"bond": "P2-C4", "length_angstrom": 1.858}
{"bond": "C4-Br5", "length_angstrom": 1.966}
{"bond": "C4-C6", "length_angstrom": 1.495}
{"bond": "C6:C7", "length_angstrom": 1.393}
{"bond": "C7:C8", "length_angstrom": 1.392}
{"bond": "C8:C9", "length_angstrom": 1.389}
{"bond": "C9:C10", "length_angstrom": 1.393}
{"bond": "C10:C11", "length_angstrom": 1.388}
{"bond": "C11:C6", "length_angstrom": 1.397}

{"angle": "C1-P2-C3", "value_degrees": 99.0}
{"angle": "C1-P2-C4", "value_degrees": 98.9}
{"angle": "C3-P2-C4", "value_degrees": 97.0}
{"angle": "P2-C4-Br5", "value_degrees": 107.8}
{"angle": "P2-C4-C6", "value_degrees": 112.3}
{"angle": "Br5-C4-C6", "value_degrees": 111.0}
{"angle": "C4-C6-C7", "value_degrees": 119.6}
{"angle": "C4-C6-C11", "value_degrees": 121.1}
{"angle": "C7-C6-C11", "value_degrees": 119.2}
{"angle": "C6-C7-C8", "value_degrees": 120.5}
{"angle": "C7-C8-C9", "value_degrees": 120.0}
{"angle": "C8-C9-C10", "value_degrees": 119.8}
{"angle": "C9-C10-C11", "value_degrees": 120.3}
{"angle": "C10-C11-C6", "value_degrees": 120.3}

**CP(C)[C@@H](c1ccccc1)C(F)F**

{"bond": "C1-P2", "length_angstrom": 1.836}
{"bond": "P2-C3", "length_angstrom": 1.835}
{"bond": "P2-C4", "length_angstrom": 1.874}
{"bond": "C4-C5", "length_angstrom": 1.507}
{"bond": "C5:C6", "length_angstrom": 1.397}
{"bond": "C6:C7", "length_angstrom": 1.390}
{"bond": "C7:C8", "length_angstrom": 1.391}
{"bond": "C8:C9", "length_angstrom": 1.390}
{"bond": "C9:C10", "length_angstrom": 1.391}
{"bond": "C4-C11", "length_angstrom": 1.512}
{"bond": "C11-F12", "length_angstrom": 1.363}
{"bond": "C11-F13", "length_angstrom": 1.360}
{"bond": "C10:C5", "length_angstrom": 1.393}

{"angle": "C1-P2-C3", "value_degrees": 98.3}
{"angle": "C1-P2-C4", "value_degrees": 97.9}
{"angle": "C3-P2-C4", "value_degrees": 100.9}
{"angle": "P2-C4-C5", "value_degrees": 109.8}
{"angle": "P2-C4-C11", "value_degrees": 111.0}
{"angle": "C5-C4-C11", "value_degrees": 110.2}
{"angle": "C4-C5-C6", "value_degrees": 120.7}
{"angle": "C4-C5-C10", "value_degrees": 120.5}
{"angle": "C6-C5-C10", "value_degrees": 118.8}
{"angle": "C5-C6-C7", "value_degrees": 120.6}
{"angle": "C6-C7-C8", "value_degrees": 120.2}
{"angle": "C7-C8-C9", "value_degrees": 119.6}
{"angle": "C8-C9-C10", "value_degrees": 120.1}
{"angle": "C9-C10-C5", "value_degrees": 120.7}